Bonds broken and formed, calculated (gas phase, 298.15 K, bond dissociation enthalpies in kJ/mol, from a machine-learned potential, ±1.9 kJ/mol):

CN(C)C=CC=NS + [H][H] → C=CN(C)C + C=NS: ΔH 13.8 kJ/mol
  broken: C-C in CN(C)C=CC=NS 462.4, H-H in [H][H] 435.4
  formed: C-H in C=CN(C)C 471.1, C-H in C=NS 412.9